Electron affinities of radicals, computed (gas phase, 298.15 K, ±0.019 eV):

| radical | anion | electron affinity (eV) |
| --- | --- | --- |
| Fc1cc([S])no1 | Fc1cc([S-])no1 | 3.018 |